## Tautomers (computed, gas phase, 298.15 K, ±0.016 eV)

tautomer A: tautomer B, ΔH (A to B) (eV), ΔG (A to B) (eV)
- O=NCn1cccn1: ON=Cn1cccn1, -0.786, -0.744